**Isomers of C5H5NO2 (calculated, gas phase, 298.15 K, machine-learned potential, ±0.016 eV)**

| isomer | ΔH relative to the lowest isomer listed (eV) |
| --- | --- |
| O=c1cc(O)cc[nH]1 | 0.000 |
| Oc1ccc(O)nc1 | 0.210 |
| Oc1ccncc1O | 0.427 |
| NC(=O)/C=C\C=C=O | 0.942 |
| N#CCC(=O)CC=O | 1.030 |
| CC(=O)c1ccon1 | 1.794 |